**Proton affinities of COC(CF)(CCF)OC (calculated, isolated molecules, 298.15 K, machine-learned potential, ±0.02 eV)**

ion formed,atom,proton affinity (eV)
COC(CF)(CCF)[OH+]C,O,8.698